Vibrations of O=C(O)c1cnc2ncnnc2c1, C7H4N4O2 (calculated, gas phase, harmonic)

Harmonic vibrations (cm^-1): 53, 86, 165, 166, 242, 334, 386, 398, 476, 489, 521, 556, 600, 614, 634, 674, 728, 780, 797, 852, 943, 955, 980, 1001, 1002, 1025, 1098, 1156, 1192, 1245, 1294, 1318, 1381, 1409, 1440, 1447, 1508, 1560, 1598, 1658, 1806, 3191, 3210, 3221, 3777
Zero-point energy: 71.4 kcal/mol
Entropy at 298.15 K (vibrations below 60 cm^-1 counted as 60): 403.6 J/(mol K)
Rotational constants (GHz): 2.314, 0.511, 0.419